Computed effects of one substituent (gas phase, 298.15 K, ±0.4 kcal/mol):

Bond dissociation enthalpy

| substituent | molecule | product | bond dissociation enthalpy (kcal/mol) |
| --- | --- | --- | --- |
| 2-thienyl | C#CCC(N=O)c1cccs1 | C#CC[CH]c1cccs1 + [N]=O | 24.8 |
| ethynyl | C#CCC(C#C)N=O | C#C[CH]CC#C + [N]=O | 26.8 |
| 4-methoxyphenyl | C#CCC(N=O)c1ccc(OC)cc1 | C#CC[CH]c1ccc(OC)cc1 + [N]=O | 28.3 |
| chloromethyl | C#CCC(CCl)N=O | C#CC[CH]CCl + [N]=O | 38.2 |
| methyl | C#CCC(C)N=O | C#CC[CH]C + [N]=O | 40.3 |
| H | C#CCCN=O | C#CC[CH2] + [N]=O | 40.6 |

| substituent | molecule | product | bond dissociation enthalpy (kcal/mol) |
| --- | --- | --- | --- |
| phenyl | Cc1nccc(-c2ccccc2)n1 | Cc1nc[c]c(-c2ccccc2)n1 + [H] | 113.1 |
| ethyl | CCc1ccnc(C)n1 | CCc1[c]cnc(C)n1 + [H] | 114.2 |
| isopropyl | Cc1nccc(C(C)C)n1 | Cc1nc[c]c(C(C)C)n1 + [H] | 114.3 |
| H | Cc1ncccn1 | Cc1nc[c]cn1 + [H] | 114.6 |
| hydroxymethyl | Cc1nccc(CO)n1 | Cc1nc[c]c(CO)n1 + [H] | 114.7 |
| ethynyl | C#Cc1ccnc(C)n1 | C#Cc1[c]cnc(C)n1 + [H] | 115.3 |
| carbamoyl | Cc1nccc(C(N)=O)n1 | Cc1nc[c]c(C(N)=O)n1 + [H] | 117.0 |
| methylsulfonyl | Cc1nccc(S(C)(=O)=O)n1 | Cc1nc[c]c(S(C)(=O)=O)n1 + [H] | 117.3 |

Imine formation with methylamine with CN

| substituent | molecule | product | reaction enthalpy (kcal/mol) |
| --- | --- | --- | --- |
| carboxy | O=C(O)CCC(=O)C(=O)O | CN=C(CCC(=O)O)C(=O)O + O | -5.9 |
| H | O=CCCC(=O)O | CN=CCCC(=O)O + O | -4.9 |
| 2-hydroxyethyl | O=C(O)CCC(=O)CCO | CN=C(CCO)CCC(=O)O + O | -2.0 |
| benzyl | O=C(O)CCC(=O)Cc1ccccc1 | CN=C(CCC(=O)O)Cc1ccccc1 + O | -0.9 |
| methyl | CC(=O)CCC(=O)O | CN=C(C)CCC(=O)O + O | -0.5 |
| 4-chlorophenyl | O=C(O)CCC(=O)c1ccc(Cl)cc1 | CN=C(CCC(=O)O)c1ccc(Cl)cc1 + O | 0.2 |